## Proton affinities of CCCOCCCO (calculated, gas phase, 298.15 K, from a machine-learned potential, ±0.02 eV)

| ion formed | atom | proton affinity (eV) |
| --- | --- | --- |
| CCC[OH+]CCCO | O | 9.214 |